## Computed bond dissociation enthalpies (isolated molecules, 298.15 K, ±0.5 kcal/mol)

### CCCC(O)CC

bond: radicals formed; bond dissociation enthalpy (kcal/mol)
- C-C: CCC[CH]O + [CH2]C; 86.0
- C-C: [CH2]CC + CC[CH]O; 86.4
- C-C: [CH3] + [CH2]CC(O)CC; 88.6
- C-C: [CH2]C + [CH2]C(O)CC; 88.9
- C-C: [CH2]C(O)CCC + [CH3]; 90.0
- C-H: CCC[C](O)CC + [H]; 94.5
- C-O: CC[CH]CCC + [OH]; 95.6
- C-H: C[CH]CC(O)CC + [H]; 99.0
- C-H: C[CH]C(O)CCC + [H]; 99.0
- C-H: CC[CH]C(O)CC + [H]; 100.0
- C-H: [CH2]CC(O)CCC + [H]; 100.6
- C-H: [CH2]CCC(O)CC + [H]; 101.3
- O-H: CCCC([O])CC + [H]; 105.9

### C=CCC=CCC(C)=O

- C-C: [CH2]C=CCC=C + C[C]=O; 68.5
- C-H: C=C[CH]C=CCC(C)=O + [H]; 75.2
- C-H: C=CCC=C[CH]C(C)=O + [H]; 80.1
- C-C: C=CCC=CC[C]=O + [CH3]; 84.2
- C-C: [CH]=C + [CH2]C=CCC(C)=O; 85.8
- C-C: [CH2]C=C + [CH]=CCC(C)=O; 86.2
- C-C: [CH]=CCC=C + [CH2]C(C)=O; 95.1
- C-H: [CH2]C(=O)CC=CCC=C + [H]; 96.2
- C-H: C=[C]CC=CCC(C)=O + [H]; 108.1
- C-H: C=CCC=[C]CC(C)=O + [H]; 108.7
- C-H: C=CC[C]=CCC(C)=O + [H]; 108.7
- C-H: [CH]=CCC=CCC(C)=O + [H]; 111.6

### C=Cc1ccc(C)cc1

- C-H: [CH2]c1ccc(C=C)cc1 + [H]; 88.0
- C-H: C=[C]c1ccc(C)cc1 + [H]; 103.3
- C-C: C=Cc1cc[c]cc1 + [CH3]; 103.5
- C-H: [CH]=Cc1ccc(C)cc1 + [H]; 110.9
- C-H: C=Cc1c[c]c(C)cc1 + [H]; 112.5
- C-H: C=Cc1[c]cc(C)cc1 + [H]; 112.7
- C-C: [CH]=C + Cc1cc[c]cc1; 116.1